# Conformers (computed, gas phase, atoms numbered as in the SMILES, hydrogens last, from a machine-learned potential, ±0.004 eV)

## C[C@H](CCN)CC(=O)O

conformer: shape, relative energy (eV)
1: C1-C2-C3-C4 174°; C2-C3-C4-N5 -63°; C3-C4-N5-H18 79°; C1-C2-C6-C7 -157°; C2-C6-C7-O8 27°; hydrogen bond N5-H···O8 2.21 Å, 0.000
2: C1-C2-C3-C4 62°; C2-C3-C4-N5 54°; C3-C4-N5-H18 57°; C1-C2-C6-C7 -168°; C2-C6-C7-O8 12°, 0.031
3: C1-C2-C3-C4 62°; C2-C3-C4-N5 176°; C3-C4-N5-H18 177°; C1-C2-C6-C7 -68°; C2-C6-C7-O8 -18°, 0.049
4: C1-C2-C3-C4 59°; C2-C3-C4-N5 58°; C3-C4-N5-H18 56°; C1-C2-C6-C7 -69°; C2-C6-C7-O8 -18°, 0.051
5: C1-C2-C3-C4 58°; C2-C3-C4-N5 56°; C3-C4-N5-H18 -179°; C1-C2-C6-C7 -68°; C2-C6-C7-O8 -17°, 0.051

## C[C@H](CCN)CC(C)(C)C

1: C1-C2-C3-C4 165°; C2-C3-C4-N5 -65°; C3-C4-N5-H19 -68°; C1-C2-C6-C7 -102°; C2-C6-C7-C8 55°, 0.000
2: C1-C2-C3-C4 57°; C2-C3-C4-N5 57°; C3-C4-N5-H19 64°; C1-C2-C6-C7 -98°; C2-C6-C7-C8 56°, 0.028
3: C1-C2-C3-C4 165°; C2-C3-C4-N5 180°; C3-C4-N5-H19 180°; C1-C2-C6-C7 -101°; C2-C6-C7-C8 55°, 0.034
4: C1-C2-C3-C4 70°; C2-C3-C4-N5 179°; C3-C4-N5-H19 -64°; C1-C2-C6-C7 -138°; C2-C6-C7-C8 -55°, 0.042
5: C1-C2-C3-C4 67°; C2-C3-C4-N5 177°; C3-C4-N5-H19 60°; C1-C2-C6-C7 -138°; C2-C6-C7-C8 -176°, 0.043

## C[C@H](CCN)CC(F)(F)F

1: C1-C2-C3-C4 -180°; C2-C3-C4-N5 -52°; C3-C4-N5-H19 180°; C1-C2-C6-C7 -58°; C2-C6-C7-F8 73°, 0.000
2: C1-C2-C3-C4 59°; C2-C3-C4-N5 60°; C3-C4-N5-H19 171°; C1-C2-C6-C7 -64°; C2-C6-C7-F8 -48°, 0.014
3: C1-C2-C3-C4 178°; C2-C3-C4-N5 -53°; C3-C4-N5-H19 179°; C1-C2-C6-C7 66°; C2-C6-C7-F8 62°, 0.020
4: C1-C2-C3-C4 60°; C2-C3-C4-N5 59°; C3-C4-N5-H19 -63°; C1-C2-C6-C7 -66°; C2-C6-C7-F8 -169°, 0.027
5: C1-C2-C3-C4 64°; C2-C3-C4-N5 173°; C3-C4-N5-H19 65°; C1-C2-C6-C7 -64°; C2-C6-C7-F8 -168°, 0.032